Electron affinities of radicals, computed (gas phase, 298.15 K, from a machine-learned potential, ±0.5 kcal/mol):

radical: anion, electron affinity (kcal/mol)
CC([CH]C#N)CC1CC1: CC([CH-]C#N)CC1CC1, 33.5
CC([CH]C#N)CCN: CC([CH-]C#N)CCN, 34.5
CC(CC#N)CC[NH]: CC(CC#N)CC[NH-], 30.1
CC([CH]C#N)CCO: CC([CH-]C#N)CCO, 38.6
CC(CC#N)CC[O]: CC(CC#N)CC[O-], 53.8
CC([CH]C#N)CCc1ccccc1: CC([CH-]C#N)CCc1ccccc1, 37.4
CC([CH]C#N)CN(C)C: CC([CH-]C#N)CN(C)C, 33.3
CC([CH]C#N)C[N+](=O)[O-]: CC([CH-]C#N)C[N+](=O)[O-], 48.5
CC([CH]C(=O)O)CC(=O)O: CC([CH-]C(=O)O)CC(=O)O, 46.6
CC(CC([O])=O)CC(=O)O: CC(CC(=O)[O-])CC(=O)O, 100.3
CC([CH]C(=O)O)CC(F)(F)F: CC([CH-]C(=O)O)CC(F)(F)F, 48.8
CC(CC([O])=O)CC(F)(F)F: CC(CC(=O)[O-])CC(F)(F)F, 85.9